Geometry (computed, isolated molecules, Å, at the energy minimum):

O=C(Nc1ccccc1)N1CS[C@@H]2CC[C@@H]21, C12H14N2OS

30
O=C(Nc1ccccc1)N1CS[C@@H]2CC[C@@H]21 C12H14N2OS
C 2.93 -2.75 1.46
H -0.09 2.04 0.98
C -1.14 1.97 1.24
H 4.67 -3.58 0.49
C -2.09 3.05 0.68
H -1.43 2.21 -2.19
H -2.11 0.72 -2.85
H -0.24 -0.63 0.86
C -0.30 -0.11 -1.12
H 3.17 -3.15 2.43
H -1.24 1.85 2.32
C 3.43 -2.46 -0.87
H 2.01 -1.31 -2.01
H -2.21 -0.02 1.02
C -3.08 1.93 0.28
O 0.17 -0.16 -2.24
H 1.13 -1.82 2.15
C 1.78 -2.00 1.30
N -1.46 0.57 -0.85
S -3.68 1.82 -1.40
C -1.95 0.89 0.47
H 4.07 -2.64 -1.72
H -1.68 3.55 -0.20
H -2.46 3.80 1.37
H -3.91 1.81 0.98
N 0.26 -0.71 -0.01
C 1.44 -1.47 0.05
C 2.27 -1.71 -1.04
C 3.77 -2.99 0.37
C -2.03 1.34 -1.95

Rotational constants (GHz): 1.352, 0.232, 0.208

O=C(Nc1ccccc1)N1CS[C@@H]2CC[C@H]21, C12H14N2OS

30
O=C(Nc1ccccc1)N1CS[C@@H]2CC[C@H]21 C12H14N2OS
H 3.28 2.05 -0.22
C -4.03 1.72 -0.23
O 0.11 2.30 -0.82
H -2.08 2.42 -0.81
C 1.93 -0.70 -0.24
H -4.53 2.60 -0.62
H -5.85 0.80 0.45
N 1.64 0.72 -0.20
C -4.12 -0.40 0.87
S 3.84 0.24 -1.73
H 2.24 -1.47 1.81
H 2.26 2.10 -1.68
C -2.74 -0.50 0.77
C -4.78 0.72 0.37
H -4.67 -1.20 1.35
C 1.98 -1.83 0.82
H -2.23 -1.38 1.16
C -2.65 1.64 -0.34
C 3.26 -2.30 0.03
H 4.06 -2.77 0.60
N -0.61 0.32 0.10
H 3.84 -0.33 0.56
H 1.14 -2.52 0.86
C 0.35 1.20 -0.36
H 1.50 -1.15 -1.14
H 2.99 -2.92 -0.82
C 3.42 -0.81 -0.32
C -1.99 0.51 0.17
H -0.27 -0.51 0.55
C 2.70 1.45 -0.93

Rotational constants (GHz): 1.179, 0.238, 0.204

O=C(Nc1ccccc1)NC1(/C=C/c2ccccc2O)CSC1, C18H18N2O2S

41
O=C(Nc1ccccc1)NC1(/C=C/c2ccccc2O)CSC1 C18H18N2O2S
H 0.39 -0.92 3.26
C -2.97 -0.07 -2.19
C -1.58 -0.55 -2.08
H 4.31 2.65 2.50
H -3.04 -0.27 -4.31
H -0.91 1.02 -0.87
O -0.75 -1.01 1.17
H 2.36 1.08 -1.62
H -1.34 -1.47 -2.60
C 0.74 -0.39 -1.11
C 2.68 1.26 2.47
C 0.37 -0.54 1.31
C 3.95 1.69 2.85
N 0.92 -0.43 2.56
H 1.06 -2.54 -0.61
H -6.62 1.20 -2.49
C -0.65 0.08 -1.36
C 3.01 -0.76 3.74
C 1.10 -1.86 -1.45
H 2.05 1.89 1.86
H 0.53 -2.25 -2.29
C -3.60 0.02 -3.43
H 5.73 1.25 3.97
C -5.01 0.74 -1.17
H 1.45 0.43 -3.02
O -3.23 0.17 0.22
C 4.74 0.91 3.68
C -4.90 0.48 -3.56
H 2.11 -0.02 0.43
N 1.12 -0.07 0.26
C -3.70 0.27 -1.04
C -5.60 0.84 -2.42
H -2.37 -0.29 0.26
S 2.78 -1.36 -2.00
H -5.36 0.55 -4.53
H 4.87 -0.93 4.78
H 2.64 -1.72 4.07
H -5.55 0.99 -0.27
C 4.26 -0.32 4.13
C 1.83 0.21 -2.02
C 2.21 0.02 2.91

Rotational constants (GHz): 0.467, 0.118, 0.102

O=C(Nc1ccccc1)NC1(/C=C\c2ccccc2O)CSC1, C18H18N2O2S

41
O=C(Nc1ccccc1)NC1(/C=C\c2ccccc2O)CSC1 C18H18N2O2S
C -2.45 -1.84 1.29
H -3.52 -2.99 2.73
O 0.38 3.25 0.49
H 3.46 1.32 0.31
H -1.29 0.59 3.71
H 1.19 3.30 -0.03
N -1.23 -0.61 -0.35
C 1.34 0.84 -3.57
H -2.40 -5.12 2.12
C 2.29 1.53 -1.38
H 0.45 0.38 -3.99
H 2.16 0.14 -3.57
C -0.19 -0.31 -1.20
H 0.42 -1.16 3.30
C 0.43 2.10 1.22
C -1.49 -1.84 0.27
C 2.44 1.33 -0.06
H 1.23 3.77 -2.31
S 1.69 2.45 -4.37
H -0.71 -5.12 0.31
C -2.15 -4.21 1.61
H 3.19 1.69 -1.96
C 1.04 1.53 -2.22
H -1.72 0.18 0.05
C -2.78 -3.01 1.95
C -0.54 1.91 2.20
H -2.94 -0.91 1.56
H -0.26 3.10 -3.04
H 2.13 -0.80 1.56
H -0.63 1.69 -0.99
C 1.40 1.12 0.97
H -0.13 -3.04 -0.87
C 0.43 -0.24 2.73
C 0.80 2.92 -2.84
O 0.60 -1.12 -1.65
C 1.39 -0.04 1.75
C -1.20 -4.20 0.59
C -0.54 0.74 2.95
N -0.15 1.02 -1.57
C -0.86 -3.03 -0.08
H -1.26 2.69 2.37

Rotational constants (GHz): 0.429, 0.178, 0.144